**Geometry (calculated, gas phase, Å, at the energy minimum)**

39
C13H22N4
C 2.40 0.66 1.86
H -2.39 0.23 -1.50
C -0.09 -3.43 -2.80
H 2.50 2.76 1.41
C -2.37 0.68 -0.50
H -2.22 -3.55 -2.87
H 1.87 -1.36 2.32
C -2.02 2.15 -0.64
C -0.06 0.07 -0.21
N -1.37 -3.35 -2.38
N -1.41 0.00 0.36
C 0.35 -2.32 0.53
H 3.03 0.54 0.97
H 0.53 -0.25 2.51
N -1.41 -2.96 -1.09
H 1.65 2.39 2.89
H -3.37 0.56 -0.06
C -0.13 -2.81 -0.79
C 0.91 -0.89 0.48
C 0.39 1.54 -0.25
H 3.07 0.57 2.72
H 1.79 -0.93 -0.16
C 0.44 2.18 1.15
C -0.59 2.30 -1.15
H 1.38 1.58 -0.70
H -0.31 3.35 -1.20
H -0.47 -2.39 1.25
H -2.12 2.64 0.34
H -0.53 1.90 -2.16
H 0.18 -3.73 -3.79
H -1.69 -0.97 0.43
C 1.39 -0.49 1.88
H 1.14 -2.99 0.88
H -0.34 1.73 1.76
N 0.72 -3.09 -1.83
C 1.79 2.06 1.86
H -2.72 2.64 -1.32
H 0.19 3.24 1.06
H -0.10 -0.26 -1.27

Structure: c1nc(C[C@@H]2CCCC[C@@H]3CCCN[C@@H]32)n[nH]1

39
C13H22N4
H 1.35 -2.70 0.14
N -1.45 -0.70 -2.72
C 1.69 0.40 1.66
C -0.78 -2.42 1.83
H -1.76 1.25 -5.17
C -0.33 -0.53 0.36
H 0.93 -3.61 2.39
C -0.86 0.88 0.05
H 1.52 3.41 -0.09
H -2.70 1.71 -0.73
H -1.05 -0.45 2.26
H -1.03 -1.18 -4.76
H -2.77 -0.02 -0.36
H -1.03 -3.07 0.99
H 0.42 2.96 1.20
H 2.60 -2.13 1.23
H -1.15 1.33 1.00
N -1.72 0.78 -4.29
H -0.43 2.61 -1.13
C -1.90 0.50 -2.23
H 2.68 2.31 1.77
C 0.69 -2.56 2.17
N -2.07 1.43 -3.16
C 1.53 -2.06 1.01
H 0.92 -1.98 3.07
C 2.16 1.71 1.02
N -1.15 -1.06 1.45
H -1.41 -2.72 2.67
H 2.89 1.46 0.25
C 1.05 2.56 0.40
C -2.15 0.77 -0.79
H 2.53 -0.03 2.21
C 0.14 1.85 -0.60
H -0.52 -1.16 -0.51
H 1.70 -0.40 -0.31
C 1.19 -0.61 0.63
C -1.35 -0.48 -4.01
H 0.73 1.34 -1.37
H 0.92 0.61 2.41

Structure: c1nc(C[C@@H]2CCCC[C@H]3CCCN[C@H]32)n[nH]1

29
C9H18FP
C 1.97 2.37 0.19
H -1.93 -2.51 -0.62
C -1.12 -2.01 -0.09
H -0.66 -0.68 -1.71
H -2.28 1.06 -1.21
C 1.30 -2.07 0.51
P 0.43 1.87 -0.68
H 0.04 -3.80 0.23
C -0.73 2.88 0.32
H 2.07 3.45 0.07
C 1.46 -0.65 -0.03
C -0.97 -0.60 -0.66
H 0.42 -2.94 -1.25
H -2.58 0.39 0.40
H -1.43 -1.94 0.96
H 1.93 2.15 1.26
H -1.75 2.79 -0.02
H 2.84 1.90 -0.25
H -0.68 2.62 1.38
H -3.09 -0.49 -1.04
C 0.17 -2.80 -0.20
H 1.08 -2.02 1.58
C 0.17 0.15 0.04
H 2.24 -0.13 0.53
H 1.78 -0.68 -1.08
C -2.31 0.14 -0.62
H 2.24 -2.61 0.39
H -0.43 3.92 0.20
F -0.17 0.25 1.41

Structure: C[C@@H]1CCCC[C@@]1(F)P(C)C